**Reaction enthalpies from bond strengths, calculated (isolated molecules, 298.15 K, bond dissociation enthalpies in kJ/mol, ±2 kJ/mol)**

CC(C)C(=O)n1cnnn1 + N → CC(C)N + O=Cn1cnnn1
Broken: C-C in CC(C)C(=O)n1cnnn1 392, N-H in N 449
Formed: C-N in CC(C)N 360, C-H in O=Cn1cnnn1 414
ΔH = 841 - 774 = 67 kJ/mol